**Geometry, computed (gas phase, Å, at the energy minimum)**

24
C8H12O2S2
H 0.7300 -2.4090 1.3701
H -4.6244 3.4450 -0.4103
O 2.8050 0.8785 -0.1073
C 2.4825 -1.6223 0.6121
C -1.0794 -0.6173 0.8325
H -3.1071 3.1332 0.4545
C -3.3647 0.2297 0.8461
O 4.7936 -0.5596 0.2838
H 3.8286 -1.9013 -1.9671
C 0.2329 -0.4990 0.5326
H 3.0670 -2.4808 0.9115
H -1.4282 -1.5189 1.3278
S 3.4502 -0.4004 -0.1888
H -1.7145 1.2958 0.0532
H -3.3941 2.4016 -1.1477
C -3.8543 2.7052 -0.2100
S -4.6799 1.3184 0.5732
H 2.3904 -0.8628 -2.2430
H -3.6905 -0.6836 1.3307
H 4.0374 -0.1862 -2.4196
H 0.6069 0.3950 0.0547
C 3.4153 -0.9002 -1.8840
C -2.0633 0.3925 0.5364
C 1.1608 -1.5536 0.8585
SMILES: CS/C=C/C=C/C=C\S(C)(=O)=O

24
C8H12O2S2
H 3.6784 -3.5907 1.1089
H 0.1037 -1.1308 0.0904
S 1.3282 -3.4013 1.1036
H -4.2082 3.8345 -3.0935
H 1.4292 0.9115 2.0397
C 0.0492 1.5757 0.6084
H 0.1644 2.5963 0.9559
H 2.8597 -4.8539 0.1526
C 1.4801 -1.7118 1.5271
C -3.5419 3.7900 -2.2361
H -1.3981 3.4253 -0.6448
O 0.3330 -3.5271 0.0785
H 3.0262 -3.2046 -0.5196
C -1.5419 2.4199 -1.0270
C 0.7487 -0.7867 0.8893
H 2.1424 -1.4954 2.3551
O 1.2152 -4.1498 2.3212
S -2.5936 2.2672 -2.4011
H -1.0497 0.3863 -0.8641
C -0.8796 1.3836 -0.4787
C 0.7756 0.6174 1.2284
H -4.1319 3.7814 -1.3238
C 2.8941 -3.7915 0.3844
H -2.8831 4.6547 -2.2548
SMILES: CS/C=C/C=C\C=C\S(C)(=O)=O

30
C13H15NS
C 2.9919 -2.0814 2.4302
H 3.4251 -2.7320 3.1789
C -2.5623 0.1928 0.8798
H 5.5661 -2.1691 2.2098
C -0.3902 -0.6709 1.6137
H 1.4485 0.2392 -0.2298
C -3.9252 1.8699 -2.1298
C -1.9227 2.2037 -3.9684
H -0.8740 -1.0145 2.5232
H -2.9803 -0.1355 1.8245
H -1.6811 2.5969 -4.9523
C -3.0286 1.2834 -1.3142
C 1.0386 -0.9510 1.5198
C 3.7997 -1.5544 1.4231
C 1.6393 -1.7780 2.4735
C 1.8626 -0.4251 0.5163
C -3.3950 0.7855 -0.0071
H -2.0023 1.1731 -1.6353
S -3.6704 2.5183 -3.7187
C 3.2132 -0.7203 0.4656
H -1.3262 2.7187 -3.2181
H 5.7193 -1.2150 0.8581
H -4.9548 1.9817 -1.8102
H -0.6982 0.2803 -0.2348
H -4.4352 0.9040 0.2738
C -1.1519 -0.0489 0.6918
N 5.1503 -1.8932 1.3362
H -1.7146 1.1359 -3.9455
H 3.8282 -0.2994 -0.3196
H 1.0300 -2.1950 3.2653
SMILES: CS/C=C/C=C\C=C\c1ccc(N)cc1